**Conformers (calculated, gas phase, atoms numbered as in the SMILES, hydrogens last, ±0.4 kJ/mol)**

C=CN(N(B(O)O)c1nnon1)C(C)(C)CC/C=N\O

conformer,shape,ΔE (kJ/mol)
1,C1-C2-N3-N4 10°; C2-N3-N4-B5 72°; N3-N4-B5-O6 9°; N4-B5-O6-H24 -178°; N4-B5-O7-H25 1°; hydrogen bond O7-H···N12 1.94 Å,0.0
2,C1-C2-N3-N4 -5°; C2-N3-N4-B5 -82°; N3-N4-B5-O6 -10°; N4-B5-O6-H24 179°; N4-B5-O7-H25 -3°; hydrogen bond O7-H···N12 1.97 Å,0.5
3,C1-C2-N3-N4 8°; C2-N3-N4-B5 75°; N3-N4-B5-O6 -23°; N4-B5-O6-H24 -15°; N4-B5-O7-H25 174°,3.8
4,C1-C2-N3-N4 -7°; C2-N3-N4-B5 89°; N3-N4-B5-O6 5°; N4-B5-O6-H24 -5°; N4-B5-O7-H25 2°; hydrogen bond O7-H···N12 1.98 Å,7.3
5,C1-C2-N3-N4 2°; C2-N3-N4-B5 90°; N3-N4-B5-O6 -1°; N4-B5-O6-H24 -179°; N4-B5-O7-H25 -179°,32.0

CO/C=C\OCB(O)O

conformer,shape,ΔE (kJ/mol)
1,C1-O2-C3-C4 -161°; C3-C4-O5-C6 119°; C4-O5-C6-B7 -85°; O5-C6-B7-O8 -2°; C6-B7-O8-H17 2°,0.0
2,C1-O2-C3-C4 -142°; C3-C4-O5-C6 -12°; C4-O5-C6-B7 71°; O5-C6-B7-O8 15°; C6-B7-O8-H17 -4°,3.8
3,C1-O2-C3-C4 -21°; C3-C4-O5-C6 -179°; C4-O5-C6-B7 79°; O5-C6-B7-O8 -177°; C6-B7-O8-H17 -178°,12.8
4,C1-O2-C3-C4 -142°; C3-C4-O5-C6 -9°; C4-O5-C6-B7 67°; O5-C6-B7-O8 19°; C6-B7-O8-H17 176°,28.0

18
CO/C=C\OCB(O)O conformer 1, 0.0 kJ/mol
C -0.1513 -0.3377 -2.8034
O -0.5459 0.3531 -1.6256
C 0.4351 1.1566 -1.1182
C 0.3983 1.5734 0.1468
O -0.6428 1.2664 0.9691
C -0.2473 0.4916 2.1165
B -0.1961 -1.0556 1.7732
O -0.5390 -1.5363 0.5550
O 0.1854 -1.9119 2.7614
H -1.0167 -0.8975 -3.1409
H 0.1499 0.3690 -3.5777
H 0.6700 -1.0232 -2.5916
H 1.2234 1.4636 -1.7926
H 1.1813 2.2104 0.5419
H 0.7077 0.8568 2.5071
H -0.9949 0.6861 2.8861
H -0.7772 -0.8401 -0.0738
H 0.1601 -2.8246 2.4668

18
CO/C=C\OCB(O)O conformer 2, 3.8 kJ/mol
C 1.4862 1.4576 0.7498
O 0.1395 1.0824 0.5069
C -0.3896 0.3317 1.5231
C -1.2153 -0.7073 1.3560
O -1.6837 -1.2840 0.2225
C -1.4674 -0.5799 -1.0193
B 0.0474 -0.5925 -1.4674
O 0.9518 -1.4495 -0.9105
O 0.4306 0.2001 -2.5046
H 1.7803 2.1062 -0.0693
H 1.5690 2.0004 1.6937
H 2.1302 0.5772 0.7754
H -0.1427 0.6407 2.5318
H -1.5974 -1.1976 2.2389
H -2.0875 -1.1105 -1.7422
H -1.8538 0.4363 -0.9377
H 0.5534 -1.9667 -0.2066
H 1.3490 0.0555 -2.7404

18
CO/C=C\OCB(O)O conformer 3, 12.8 kJ/mol
C -1.4125 2.5229 -0.0086
O -0.2008 2.7314 -0.7254
C 0.3907 1.6424 -1.2740
C 0.2675 0.3444 -0.9717
O -0.5121 -0.1622 0.0327
C -0.4457 -1.5923 0.1403
B 0.8670 -2.0737 0.8851
O 1.0916 -3.4085 0.9952
O 1.7423 -1.1870 1.4247
H -1.8261 3.5112 0.1632
H -2.1067 1.9268 -0.5995
H -1.2335 2.0233 0.9403
H 1.0738 1.9083 -2.0660
H 0.8272 -0.3698 -1.5619
H -1.3253 -1.8865 0.7136
H -0.5544 -2.0487 -0.8473
H 1.8935 -3.6021 1.4850
H 1.4636 -0.2797 1.2741

18
CO/C=C\OCB(O)O conformer 4, 28.0 kJ/mol
C 1.3491 0.1095 -1.6929
O 1.1208 0.1616 -0.2974
C 1.2395 -1.0754 0.2933
C 0.4670 -1.5261 1.2864
O -0.5677 -0.9488 1.9293
C -0.8161 0.4397 1.6674
B -1.3015 0.7732 0.2038
O -1.8241 -0.2262 -0.5662
O -1.2835 2.0948 -0.1506
H 1.2759 1.1283 -2.0625
H 2.3460 -0.2822 -1.9071
H 0.6047 -0.5223 -2.1825
H 2.0435 -1.7042 -0.0681
H 0.6803 -2.5094 1.6782
H 0.0725 1.0243 1.9138
H -1.5914 0.7171 2.3830
H -2.1492 0.0527 -1.4224
H -1.6657 2.2933 -1.0055

CCC1=C[C@@H](C#N)C1

conformer,shape,ΔE (kJ/mol)
1,C1-C2-C3-C4 -2°,0.0
2,C1-C2-C3-C4 -121°,1.8
3,C1-C2-C3-C4 121°,2.0

17
CCC1=C[C@@H](C#N)C1 conformer 1, 0.0 kJ/mol
C 1.8650 -0.5619 1.5879
C 0.5374 -1.1148 1.0919
C -0.1645 -0.1854 0.1710
C 0.0872 1.0460 -0.2976
C -1.1968 1.1219 -1.1060
C -1.0434 1.2443 -2.5513
N -0.9054 1.3293 -3.6969
C -1.4717 -0.3298 -0.5813
H 1.7200 0.3837 2.1093
H 2.5438 -0.3847 0.7549
H 2.3457 -1.2555 2.2745
H -0.1230 -1.3369 1.9345
H 0.6896 -2.0668 0.5767
H 0.8888 1.7579 -0.1696
H -1.9206 1.8587 -0.7604
H -1.4813 -1.0858 -1.3648
H -2.3706 -0.4202 0.0273

17
CCC1=C[C@@H](C#N)C1 conformer 2, 1.8 kJ/mol
C 0.6617 -1.9519 -1.1959
C -0.5118 -0.9803 -1.3054
C -0.4493 0.0815 -0.2688
C -1.2537 0.4931 0.7214
C -0.3244 1.6093 1.1667
C 0.2079 1.5105 2.5208
N 0.6360 1.4166 3.5917
C 0.6315 1.1025 0.0317
H 0.6628 -2.4484 -0.2268
H 1.6110 -1.4285 -1.3054
H 0.6075 -2.7141 -1.9707
H -1.4583 -1.5143 -1.2140
H -0.5021 -0.5120 -2.2929
H -2.2186 0.1800 1.0916
H -0.7013 2.6180 1.0033
H 0.8277 1.8390 -0.7468
H 1.5734 0.6991 0.3994

17
CCC1=C[C@@H](C#N)C1 conformer 3, 2.0 kJ/mol
C -0.2849 -0.4326 2.4307
C -1.1354 -0.0691 1.2151
C -0.3455 -0.0824 -0.0425
C -0.4237 -0.7421 -1.2068
C 0.8214 -0.0953 -1.7888
C 0.6254 0.7279 -2.9768
N 0.4565 1.3864 -3.9130
C 0.8991 0.6918 -0.4346
H -0.8751 -0.3890 3.3438
H 0.1187 -1.4393 2.3328
H 0.5519 0.2566 2.5397
H -1.5555 0.9300 1.3546
H -1.9749 -0.7581 1.1181
H -1.1068 -1.4701 -1.6186
H 1.6613 -0.7683 -1.9564
H 0.7693 1.7676 -0.5414
H 1.7984 0.4861 0.1441

O=C(CF)C[C@@H](O)C(=O)O

conformer,shape,ΔE (kJ/mol)
1,O1-C2-C3-F4 -179°; O1-C2-C5-C6 -5°; C2-C5-C6-O7 62°; C5-C6-O7-H16 -68°; C5-C6-C8-O9 49°; hydrogen bond O7-H···O1 2.13 Å; hydrogen bond O10-H···O7 1.90 Å,0.0
2,O1-C2-C3-F4 170°; O1-C2-C5-C6 17°; C2-C5-C6-O7 -61°; C5-C6-O7-H16 50°; C5-C6-C8-O9 33°; hydrogen bond O7-H···O1 2.00 Å; hydrogen bond O10-H···O7 2.01 Å,0.3
3,O1-C2-C3-F4 177°; O1-C2-C5-C6 14°; C2-C5-C6-O7 161°; C5-C6-O7-H16 122°; C5-C6-C8-O9 -116°; hydrogen bond O7-H···O9 1.98 Å; hydrogen bond O10-H···O1 1.78 Å,0.9
4,O1-C2-C3-F4 -172°; O1-C2-C5-C6 -16°; C2-C5-C6-O7 -71°; C5-C6-O7-H16 133°; C5-C6-C8-O9 -136°; hydrogen bond O7-H···O9 2.08 Å,1.5
5,O1-C2-C3-F4 -4°; O1-C2-C5-C6 -13°; C2-C5-C6-O7 63°; C5-C6-O7-H16 -64°; C5-C6-C8-O9 49°; hydrogen bond O7-H···O1 2.07 Å; hydrogen bond O10-H···O7 1.90 Å,5.9

17
O=C(CF)C[C@@H](O)C(=O)O conformer 1, 0.0 kJ/mol
O 0.2109 -1.7793 1.0528
C 0.8796 -1.0855 0.3142
C 2.3189 -1.4769 0.0624
F 2.9480 -0.5804 -0.7722
C 0.3481 0.1507 -0.3533
C -1.1312 0.3299 -0.0683
O -1.3928 0.5031 1.3123
C -1.6702 1.5450 -0.8115
O -1.4570 1.7231 -1.9778
O -2.4067 2.3786 -0.0742
H 2.8479 -1.5085 1.0139
H 2.3406 -2.4657 -0.3942
H 0.9213 1.0094 0.0055
H 0.5280 0.0966 -1.4277
H -1.6791 -0.5357 -0.4514
H -1.1921 -0.3368 1.7385
H -2.4141 2.0326 0.8309

17
O=C(CF)C[C@@H](O)C(=O)O conformer 2, 0.3 kJ/mol
O 1.1461 -0.4083 1.1542
C 0.8141 0.5989 0.5617
C 1.1479 1.9419 1.1685
F 0.8978 2.9684 0.2843
C 0.0764 0.5628 -0.7486
C -0.5367 -0.8021 -1.0080
O 0.4125 -1.8497 -1.0931
C -1.6098 -1.1117 0.0406
O -2.3001 -0.2655 0.5383
O -1.7417 -2.4101 0.3226
H 0.5298 2.0790 2.0562
H 2.1989 1.9600 1.4497
H -0.6958 1.3297 -0.7467
H 0.7809 0.8204 -1.5426
H -1.0505 -0.7816 -1.9700
H 0.9695 -1.7595 -0.3078
H -1.0392 -2.8725 -0.1594

17
O=C(CF)C[C@@H](O)C(=O)O conformer 3, 0.9 kJ/mol
O 1.2471 -0.4912 -1.2906
C 0.5212 -1.0359 -0.4796
C 0.6391 -2.5359 -0.3242
F -0.1942 -3.0110 0.6618
C -0.4855 -0.3109 0.3597
C -0.7925 1.1222 -0.0805
O -2.0103 1.5077 0.4920
C 0.2839 2.1273 0.3288
O 0.0292 3.0151 1.1009
O 1.4875 1.9806 -0.2103
H 1.6690 -2.7839 -0.0717
H 0.3775 -3.0066 -1.2716
H -1.4202 -0.8729 0.3336
H -0.1615 -0.3473 1.4037
H -0.8696 1.1468 -1.1728
H -1.8120 2.2989 1.0136
H 1.4914 1.1968 -0.7928

17
O=C(CF)C[C@@H](O)C(=O)O conformer 4, 1.5 kJ/mol
O 1.3274 -0.2291 0.8834
C 1.0330 0.4817 -0.0489
C 2.0630 1.4582 -0.5773
F 1.5194 2.3118 -1.5167
C -0.3198 0.4523 -0.7103
C -1.1113 -0.7934 -0.3552
O -0.5349 -1.9136 -0.9708
C -1.2387 -1.0419 1.1332
O -1.1007 -2.1260 1.6339
O -1.6083 0.0564 1.8078
H 2.4563 2.0459 0.2497
H 2.8731 0.8957 -1.0409
H -0.1979 0.4969 -1.7919
H -0.8560 1.3585 -0.4207
H -2.1369 -0.6532 -0.7170
H -0.4739 -2.5977 -0.2923
H -1.6939 -0.2025 2.7338

C[Si](C)(C)[C@@H](F)Sc1cccc(C(=O)O)c1C(F)(F)F

conformer,shape,ΔE (kJ/mol)
1,C1-Si2-C5-F6 -72°; Si2-C5-S7-C8 155°; C5-S7-C8-C9 34°; C11-C12-C13-O14 54°; C12-C13-O15-H34 180°,0.0
2,C1-Si2-C5-F6 51°; Si2-C5-S7-C8 163°; C5-S7-C8-C9 82°; C11-C12-C13-O14 -64°; C12-C13-O15-H34 -179°,3.0
3,C1-Si2-C5-F6 -71°; Si2-C5-S7-C8 163°; C5-S7-C8-C9 79°; C11-C12-C13-O14 66°; C12-C13-O15-H34 179°,3.2
4,C1-Si2-C5-F6 -71°; Si2-C5-S7-C8 163°; C5-S7-C8-C9 86°; C11-C12-C13-O14 64°; C12-C13-O15-H34 179°,3.4
5,C1-Si2-C5-F6 -70°; Si2-C5-S7-C8 -60°; C5-S7-C8-C9 -55°; C11-C12-C13-O14 117°; C12-C13-O15-H34 176°,5.3

COC(=O)[C@@]1([C@@H](CO)C(=O)O)C[C@@H]1/C=C/c1nnco1

conformer,shape,ΔE (kJ/mol)
1,C1-O2-C3-O4 0°; O2-C3-C5-C6 163°; C3-C5-C6-C7 -77°; C5-C6-C7-O8 55°; C6-C7-O8-H27 62°,0.0
2,C1-O2-C3-O4 0°; O2-C3-C5-C6 165°; C3-C5-C6-C7 -77°; C5-C6-C7-O8 53°; C6-C7-O8-H27 61°,1.4
3,C1-O2-C3-O4 0°; O2-C3-C5-C6 -170°; C3-C5-C6-C7 -60°; C5-C6-C7-O8 88°; C6-C7-O8-H27 -58°; hydrogen bond O8-H···O4 1.80 Å; hydrogen bond O11-H···O8 1.71 Å,2.3
4,C1-O2-C3-O4 -1°; O2-C3-C5-C6 2°; C3-C5-C6-C7 160°; C5-C6-C7-O8 -70°; C6-C7-O8-H27 -73°,16.8
5,C1-O2-C3-O4 -2°; O2-C3-C5-C6 -1°; C3-C5-C6-C7 162°; C5-C6-C7-O8 -70°; C6-C7-O8-H27 -167°,21.9